# Torsional energies, computed (isolated molecules, the rest relaxed at each angle, atoms numbered as in the SMILES, hydrogens last, ±0.4 kJ/mol)

## O=C(F)CO

O1-C2-C4-O5 angle (degrees): torsional energy (kJ/mol)
- -150: 10
- -120: 13
- -90: 19
- -60: 15
- -30: 4
- 0: 0
- 30: 4
- 60: 15
- 90: 19
- 120: 13
- 150: 10
- 180: 12

## COc1ccc([P@@H]C)cc1

C5-C6-P7-C8 angle (degrees): torsional energy (kJ/mol)
- -150: 5
- -120: 4
- -90: 1
- -60: 0
- -30: 3
- 0: 4
- 30: 5
- 60: 4
- 90: 1
- 120: 1
- 150: 4
- 180: 4